## Computed bonds broken and formed (isolated molecules, 298.15 K, bond dissociation enthalpies in kcal/mol, machine-learned potential, ±0.5 kcal/mol)

Cc1cncc(C(C)C)c1 + N (ammonia) → CC(C)c1cncc(CN)c1 + [H][H] (hydrogen): ΔH 19.4 kcal/mol
  broken: C-H in Cc1cncc(C(C)C)c1 89.9, N-H in N (ammonia) 107.2
  formed: C-N in CC(C)c1cncc(CN)c1 73.6, H-H in [H][H] (hydrogen) 104.1